Isomers (computed, gas phase, 298.15 K):

C15H18N2O2 (±0.013 eV)

isomer: relative enthalpy (eV)
C#CN(C(=O)c1ccccc1)[C@@H]1CC[C@H](NC)CO1: 0.000
C#CN(C(=O)c1ccccc1)[C@@H]1CC[C@@H](NC)CO1: 0.021

C12H17NO (±0.03 eV)

OCN1CCC(c2ccccc2)CC1: 0.000
CCN1CCO[C@@H](c2ccccc2)C1: 0.437
CON1CCC(c2ccccc2)CC1: 1.591

C6H7NOS (±0.018 eV)

CCc1csc(C=O)n1: 0.000
C=Cc1csc(CO)n1: 0.502

C10H9FO2 (±0.01 eV)

CC(=O)[C@@H]1O[C@H]1c1ccc(F)cc1: 0.000
CC(=O)[C@@H]1O[C@@H]1c1ccc(F)cc1: 0.067

C13H17NO2 (±0.011 eV)

CC(C)(C)/C=N/C(=O)COc1ccccc1: 0.000
CC(C)(C)/C=N\C(=O)COc1ccccc1: 0.188

C12H15N3O4S2 (±0.013 eV)

CC(C)(C)c1sc(/C=N\O)cc1S(=O)(=O)Nc1cnco1: 0.000
CC(C)(C)c1sc(/C=N/O)cc1S(=O)(=O)Nc1cnco1: 0.079

C11H22NP (±0.01 eV)

C[C@@H]1CCC[C@@H]2CN(P(C)C)C[C@H]21: 0.000
C[C@@H]1CCC[C@@H]2CN(P(C)C)C[C@@H]21: 0.013
C[C@@H]1CCC[C@H]2CN(P(C)C)C[C@H]21: 0.017
C[C@@H]1CCC[C@H]2CN(P(C)C)C[C@@H]21: 0.222

C6H12O (±0.007 eV)

CC(C)[C@@H]1C[C@H]1O: 0.000
CC(C)[C@@H]1C[C@@H]1O: 0.022